## Conformers (computed, isolated molecules, atoms numbered as in the SMILES, hydrogens last, ±0.004 eV)

### N=C(Cc1ccccc1)OCOc1ccccc1

conformer	shape	energy above the lowest (eV)
1	N1-C2-C3-C4 -111°; C2-C3-C4-C5 75°; N1-C2-O10-C11 9°; C2-O10-C11-O12 168°; O10-C11-O12-C13 -75°	0.000
2	N1-C2-C3-C4 -108°; C2-C3-C4-C5 -90°; N1-C2-O10-C11 7°; C2-O10-C11-O12 178°; O10-C11-O12-C13 -76°	0.005
3	N1-C2-C3-C4 -1°; C2-C3-C4-C5 -85°; N1-C2-O10-C11 0°; C2-O10-C11-O12 179°; O10-C11-O12-C13 -77°	0.011
4	N1-C2-C3-C4 2°; C2-C3-C4-C5 89°; N1-C2-O10-C11 -1°; C2-O10-C11-O12 -177°; O10-C11-O12-C13 -77°	0.011
5	N1-C2-C3-C4 101°; C2-C3-C4-C5 85°; N1-C2-O10-C11 -18°; C2-O10-C11-O12 -80°; O10-C11-O12-C13 -67°	0.019

### N=C(Cc1ccccc1)OC[SiH3]

conformer	shape	energy above the lowest (eV)
1	N1-C2-C3-C4 0°; C2-C3-C4-C5 -89°; N1-C2-O10-C11 0°; C2-O10-C11-Si12 180°	0.000
2	N1-C2-C3-C4 4°; C2-C3-C4-C5 -91°; N1-C2-O10-C11 0°; C2-O10-C11-Si12 -82°	0.024
3	N1-C2-C3-C4 -111°; C2-C3-C4-C5 -107°; N1-C2-O10-C11 2°; C2-O10-C11-Si12 179°	0.065
4	N1-C2-C3-C4 -108°; C2-C3-C4-C5 -99°; N1-C2-O10-C11 5°; C2-O10-C11-Si12 85°	0.070

### N=C(Cc1ccccc1)OCc1ccco1

conformer	shape	energy above the lowest (eV)
1	N1-C2-C3-C4 -3°; C2-C3-C4-C5 87°; N1-C2-O10-C11 -4°; C2-O10-C11-C12 -82°; O10-C11-C12-C13 95°	0.000
2	N1-C2-C3-C4 1°; C2-C3-C4-C5 101°; N1-C2-O10-C11 -1°; C2-O10-C11-C12 -179°; O10-C11-C12-C13 -104°	0.017
3	N1-C2-C3-C4 102°; C2-C3-C4-C5 75°; N1-C2-O10-C11 -2°; C2-O10-C11-C12 -180°; O10-C11-C12-C13 106°	0.069
4	N1-C2-C3-C4 -107°; C2-C3-C4-C5 -75°; N1-C2-O10-C11 4°; C2-O10-C11-C12 178°; O10-C11-C12-C13 106°	0.070

### N=C(Cc1ccccc1)OCc1cccs1

conformer	shape	energy above the lowest (eV)
1	N1-C2-C3-C4 -1°; C2-C3-C4-C5 98°; N1-C2-O10-C11 -1°; C2-O10-C11-C12 -180°; O10-C11-C12-C13 -111°	0.000
2	N1-C2-C3-C4 1°; C2-C3-C4-C5 99°; N1-C2-O10-C11 1°; C2-O10-C11-C12 -178°; O10-C11-C12-C13 115°	0.001
3	N1-C2-C3-C4 110°; C2-C3-C4-C5 -58°; N1-C2-O10-C11 -18°; C2-O10-C11-C12 -75°; O10-C11-C12-C13 105°	0.016
4	N1-C2-C3-C4 0°; C2-C3-C4-C5 90°; N1-C2-O10-C11 -1°; C2-O10-C11-C12 -179°; O10-C11-C12-C13 32°	0.047
5	N1-C2-C3-C4 103°; C2-C3-C4-C5 -72°; N1-C2-O10-C11 -11°; C2-O10-C11-C12 -69°; O10-C11-C12-C13 -34°	0.111

### N=C(Cc1ccco1)OCC(F)F

conformer	shape	energy above the lowest (eV)
1	N1-C2-C3-C4 -8°; C2-C3-C4-C5 101°; N1-C2-O9-C10 3°; C2-O9-C10-C11 -79°; O9-C10-C11-F12 -60°	0.000
2	N1-C2-C3-C4 9°; C2-C3-C4-C5 -101°; N1-C2-O9-C10 2°; C2-O9-C10-C11 -79°; O9-C10-C11-F12 -61°	0.001
3	N1-C2-C3-C4 -92°; C2-C3-C4-C5 -107°; N1-C2-O9-C10 5°; C2-O9-C10-C11 -79°; O9-C10-C11-F12 -59°	0.067

### N=C(Cc1ccco1)OCCF

conformer	shape	energy above the lowest (eV)
1	N1-C2-C3-C4 -9°; C2-C3-C4-C5 101°; N1-C2-O9-C10 0°; C2-O9-C10-C11 -80°; O9-C10-C11-F12 -66°	0.000
2	N1-C2-C3-C4 9°; C2-C3-C4-C5 -101°; N1-C2-O9-C10 -1°; C2-O9-C10-C11 -80°; O9-C10-C11-F12 -67°	0.002
3	N1-C2-C3-C4 10°; C2-C3-C4-C5 -101°; N1-C2-O9-C10 2°; C2-O9-C10-C11 179°; O9-C10-C11-F12 -69°	0.005
4	N1-C2-C3-C4 -9°; C2-C3-C4-C5 101°; N1-C2-O9-C10 2°; C2-O9-C10-C11 179°; O9-C10-C11-F12 -69°	0.010